**Isomers, calculated (gas phase, 298.15 K)**

C11H11NO2 (±3 kJ/mol)

| isomer | ΔH relative to the lowest isomer listed (kJ/mol) |
| --- | --- |
| CC(=O)Oc1cc2cccc(C)c2[nH]1 | 0.0 |
| C=Cc1cc(C=O)cc(NC(C)=O)c1 | 61.8 |
| COc1ccc2c(C(C)=O)c[nH]c2c1 | 63.2 |
| Nc1ccc(CC=C=CC(=O)O)cc1 | 134.6 |
| C#CCC(=O)Nc1cccc(CO)c1 | 189.8 |
| C#Cc1cc(CN)ccc1OC(C)=O | 195.7 |

C4H6ClNO3 (±0.8 kJ/mol)

| isomer | ΔH relative to the lowest isomer listed (kJ/mol) |
| --- | --- |
| O=C(O)C/C(CCl)=N\O | 0.0 |
| O=C(O)C/C(CCl)=N/O | 2.9 |

C13H22N5O3PS (±4 kJ/mol)

| isomer | ΔH relative to the lowest isomer listed (kJ/mol) |
| --- | --- |
| CNC[P@@](C)n1cncc1C[C@](C)(O)NS(=O)(=O)c1ccc[nH]1 | 0.0 |
| CCO[C@@]1(NS(=O)(=O)c2nc[nH]n2)C[C@@H](C#N)C[C@H]1[P@](C)CC | 72.8 |
| CC(C)C1([P@@](CC(N)=O)CS(=O)(=O)c2cccnn2)NCCN1 | 80.0 |

C15H21N5O2S (±1.4 kJ/mol)

| isomer | ΔH relative to the lowest isomer listed (kJ/mol) |
| --- | --- |
| CC(=O)[C@@H]1CCS[C@@H](/N=C\c2nnc3c(n2)CCC[C@H]3CO)N1 | 0.0 |
| CC(=O)[C@@H]1CCS[C@H](/N=C/c2nnc3c(n2)CCC[C@@H]3CO)N1 | 0.5 |
| CC(=O)[C@@H]1CCS[C@H](/N=C\c2nnc3c(n2)CCC[C@@H]3CO)N1 | 10.3 |